## Calculated electron affinities of radicals (isolated molecules, 298.15 K, ±2 kJ/mol)

| radical | anion | electron affinity (kJ/mol) |
| --- | --- | --- |
| C=COC(N)C=CC[NH] | C=COC(N)C=CC[NH-] | 105.9 |
| [CH2]C(=O)OC=CC(N)OC=C | C=COC(N)C=COC([CH2-])=O | 230.6 |
| C=COC([O])C=CC(F)(F)F | C=COC([O-])C=CC(F)(F)F | 329.0 |
| C=COC([O])C=CCF | C=COC([O-])C=CCF | 308.6 |